A distorted molecule, computed positions (Å) and forces (eV/Å, ±0.009). Atoms in the order of the SMILES, hydrogens last

C=CC[C@@H]1C[C@H]1CO

Energy above the relaxed shape: 0.294 eV

20
positions, forces
C 0.542 1.194 2.856 1.221 -1.021 3.547
C 0.476 1.201 1.568 -1.542 0.882 -3.608
C 1.286 0.378 0.591 0.611 1.269 1.106
C 0.456 -0.581 -0.156 0.059 -0.697 0.390
C 0.883 -1.069 -1.500 1.257 1.149 -0.780
C -0.300 -0.144 -1.356 -0.766 -0.560 -0.065
C -1.682 -0.715 -1.537 -0.428 0.696 -1.624
O -2.668 -0.023 -0.780 -0.147 -0.131 -1.319
H -0.104 1.761 3.523 0.078 0.013 -0.383
H 1.298 0.550 3.391 -0.806 0.713 -0.658
H -0.316 1.843 1.078 0.869 -0.666 0.541
H 2.064 -0.097 1.183 0.202 -0.365 -0.127
H 1.792 1.055 -0.105 -0.047 -0.038 -0.009
H -0.010 -1.317 0.489 -0.201 -0.049 -0.147
H 0.744 -2.090 -1.774 -0.289 -0.449 -0.064
H 1.805 -0.618 -1.946 -0.935 -0.457 0.579
H -0.196 0.886 -1.667 0.121 0.012 -0.025
H -1.999 -0.549 -2.606 0.286 -0.423 0.982
H -1.708 -1.788 -1.323 0.122 0.036 -0.002
H -2.363 -0.054 0.099 0.335 0.088 1.666